# Enthalpies of isomers (calculated, isolated molecules, 298.15 K)

## C7H12O4 (±0.9 kJ/mol)

isomer	relative enthalpy (kJ/mol)
COC[C@H]1COC(=O)[C@H]1CO	4.3
COC[C@H]1COC(=O)[C@@H]1CO	0.0

## C5H9BN2O3 (±0.9 kJ/mol)

isomer	relative enthalpy (kJ/mol)
CC(=O)N/N=C\C=C/B(O)O	18.8
CC(=O)N/N=C\C=C\B(O)O	10.1
CC(=O)N/N=C/C=C\B(O)O	2.5
CC(=O)N/N=C/C=C/B(O)O	0.0

## C7H9F3O3S (±1 kJ/mol)

isomer	relative enthalpy (kJ/mol)
CS(=O)(=O)[C@H]1CC[C@@H](C(F)(F)F)C1=O	3.5
CS(=O)(=O)[C@H]1CC[C@H](C(F)(F)F)C1=O	0.0

## C5H8BN3O2S (±2 kJ/mol)

isomer	relative enthalpy (kJ/mol)
Nc1cnncc1SCB(O)O	93.8
NCSc1nccc(B(O)O)n1	0.0

## C4H4ClNO (±1.4 kJ/mol)

isomer	relative enthalpy (kJ/mol)
ClCc1ccno1	110.4
ClCc1ccon1	109.0
Cc1coc(Cl)n1	11.1
Cc1nc(Cl)co1	0.0

## C8H13BN2O3S (±3 kJ/mol)

isomer	relative enthalpy (kJ/mol)
OB(O)c1nnc(C[C@H]2CCCCO2)s1	16.8
N#C[C@H]1C[C@H]2OCC[C@@H](B(O)O)[C@@]2(N)S1	0.0

## C14H15N5O5 (±4 kJ/mol)

isomer	relative enthalpy (kJ/mol)
COc1ncc2c(n1)[C@](CCOCO)(OC(=O)c1ccnnn1)C2	255.8
COc1nc(N(C(=O)c2ncc(C=O)o2)C(C)(C)CC#N)c(O)[nH]1	0.0

## C13H19N5O4S (±1.4 kJ/mol)

isomer	relative enthalpy (kJ/mol)
CC(C)c1noc2c1OC[C@]2(C#N)S(=O)(=O)N[C@]1(CN)CCN1	11.5
CC(C)c1noc2c1OC[C@]2(C#N)S(=O)(=O)N[C@@]1(CN)CCN1	0.0